**Tautomers (calculated, isolated molecules, 298.15 K, machine-learned potential, ±1.7 kJ/mol)**

tautomer A: tautomer B; ΔH (A to B) (kJ/mol); ΔG (A to B) (kJ/mol); B at equilibrium (%)
- C#CCC(N)C(O)=NC: C#CCC(N)C(=O)NC; -54.5; -55.5; >99
- C#CC=C(N)C(O)NC: C#CCC(N)C(=O)NC; -84.0; -87.0; >99
- C#CCC(N)=C(O)NC: C#CCC(N)C(=O)NC; -105.5; -106.9; >99
- C#CCC(=N)C(O)NC: C#CCC(N)C(=O)NC; -87.4; -90.8; >99
- C#CCNC(O)C(=N)F: C#CCNC(=O)C(N)F; -79.7; -81.0; >99
- C#CCN=C(O)C(N)F: C#CCNC(=O)C(N)F; -56.2; -58.9; >99
- C#CCNC(O)=C(N)F: C#CCNC(=O)C(N)F; -123.0; -123.6; >99
- C#CCN=C(O)C(N)O: C#CCNC(=O)C(N)O; -53.6; -55.0; >99
- C#CCNC(O)C(=N)O: C#CCNC(=O)C(N)O; -56.6; -58.3; >99
- C#CCNC(O)=C(N)O: C#CCNC(=O)C(N)O; -121.3; -120.1; >99
- C#CCNC(O)C(N)=O: C#CCNC(=O)C(N)O; -3.0; -4.2; 84
- C#CCNC(O)=CN: C#CCNC(=O)CN; -104.3; -104.3; >99
- C#CCN=C(O)CN: C#CCNC(=O)CN; -55.6; -57.7; >99
- C#CCNC(O)C=N: C#CCNC(=O)CN; -95.0; -97.3; >99
- C=CC(=N)C(O)NCC: C=CC(N)C(=O)NCC; -81.6; -82.2; >99
- C=CC(N)=C(O)NCC: C=CC(N)C(=O)NCC; -68.4; -69.8; >99
- C=CC(N)C(O)=NCC: C=CC(N)C(=O)NCC; -58.4; -58.8; >99
- C=CC(N)=C(O)NCN: C=CC(N)C(=O)NCN; -75.2; -74.0; >99
- C=CC(N)C(O)=NCN: C=CC(N)C(=O)NCN; -62.2; -63.2; >99
- C=CC(=N)C(O)NCN: C=CC(N)C(=O)NCN; -84.2; -84.0; >99